Calculated bond lengths and angles (isolated molecules, atoms numbered as in the SMILES, hydrogens last)

CO[C@H]1CCc2nnc(/C=C/N3CCCC[C@H]4CCCC[C@@H]43)nc21:

bond	length (Å)
C1-O2	1.415
O2-C3	1.418
C3-C4	1.532
C4-C5	1.544
C5-C6	1.499
C6:N7	1.318
N7:N8	1.338
N8:C9	1.345
C9-C10	1.445
C10=C11	1.357
C11-N12	1.354
N12-C13	1.452
C13-C14	1.526
C14-C15	1.523
C15-C16	1.527
C16-C17	1.532
C17-C18	1.531
C18-C19	1.525
C19-C20	1.524
C20-C21	1.524
C21-C22	1.528
C9:N23	1.364
N23:C24	1.310
C24-C3	1.510
C24:C6	1.401
C22-N12	1.455
C22-C17	1.529

angle	value (degrees)
C1-O2-C3	112.9
O2-C3-C4	107.6
O2-C3-C24	110.3
C4-C3-C24	102.0
C3-C4-C5	106.0
C4-C5-C6	102.0
C5-C6-N7	127.3
C5-C6-C24	111.1
N7-C6-C24	121.6
C6-N7-N8	117.2
N7-N8-C9	119.9
N8-C9-C10	115.5
N8-C9-N23	125.2
C10-C9-N23	119.3

O=C(N[C@H](F)C1CC1)c1ccccc1:

bond	length (Å)
O1=C2	1.215
C2-N3	1.374
N3-C4	1.419
C4-F5	1.397
C4-C6	1.500
C6-C7	1.496
C7-C8	1.505
C2-C9	1.495
C9:C10	1.395
C10:C11	1.390
C11:C12	1.390
C12:C13	1.392
C13:C14	1.388
C8-C6	1.504
C14:C9	1.394

angle	value (degrees)
O1-C2-N3	122.2
O1-C2-C9	122.0
N3-C2-C9	115.8
C2-N3-C4	121.3
N3-C4-F5	109.7
N3-C4-C6	110.7
F5-C4-C6	108.8
C4-C6-C7	120.3
C4-C6-C8	119.5
C7-C6-C8	60.2
C6-C7-C8	60.2
C7-C8-C6	59.6
C2-C9-C10	123.2
C2-C9-C14	117.2